**Calculated molecules in contact (gas phase, best geometry found, against the relaxed molecules far apart, ±0.004 eV)**

pair                      binding energy (eV)
Cl with c1ccccc1          0.169
[C-]#[N+]CN(C)C with N    0.179
CC[C@@H](N)C#N with CBr   0.228
C=C=CCC=C with Oc1ccccc1  0.245
CCN=C=O with CNC(C)=O     0.343
O=C(O)CS with CC(=O)O     0.438

14
Cl and c1ccccc1, binding energy 0.169 eV
Cl 1.31 1.83 -2.26
H 0.89 0.94 -1.44
C -0.52 0.88 1.08
C -1.43 0.37 0.15
C -1.09 -0.74 -0.61
C 0.16 -1.34 -0.46
C 1.06 -0.83 0.47
C 0.72 0.28 1.23
H -0.78 1.74 1.67
H -2.39 0.84 0.03
H -1.79 -1.14 -1.33
H 0.42 -2.20 -1.06
H 2.03 -1.30 0.59
H 1.43 0.68 1.95

18
[C-]#[N+]CN(C)C and N, binding energy 0.179 eV
C 0.45 -2.05 -2.61
N 0.36 -1.73 -1.48
C 0.17 -1.20 -0.15
N -0.44 0.10 -0.14
C 0.40 1.10 -0.78
C -1.78 0.09 -0.70
H -0.46 -1.90 0.39
H 1.14 -1.14 0.33
H -0.05 2.08 -0.64
H 0.52 0.92 -1.86
H 1.39 1.10 -0.31
H -1.78 -0.14 -1.78
H -2.23 1.07 -0.57
H -2.39 -0.65 -0.18
N 1.36 0.43 2.47
H 0.48 0.56 1.99
H 1.15 -0.00 3.36
H 1.73 1.35 2.67

19
CC[C@@H](N)C#N and CBr, binding energy 0.228 eV
C -2.61 -0.01 -0.30
C -1.34 0.60 -0.88
C -0.30 -0.44 -1.30
N 0.85 0.21 -1.90
C 0.06 -1.29 -0.14
N 0.37 -1.94 0.77
H -3.32 0.77 -0.04
H -3.08 -0.67 -1.03
H -2.40 -0.59 0.59
H -1.55 1.20 -1.76
H -0.87 1.27 -0.14
H -0.75 -1.10 -2.04
H 1.51 -0.48 -2.24
H 1.33 0.76 -1.20
C 2.48 0.19 2.43
Br 1.87 1.72 1.40
H 2.41 0.46 3.47
H 3.50 -0.00 2.14
H 1.83 -0.64 2.18